Reaction enthalpies from bond strengths (calculated, gas phase, 298.15 K, bond dissociation enthalpies in kJ/mol, ±2 kJ/mol)

N#CCn1cccc1 + F (hydrogen fluoride) → Fn1cccc1 + CC#N (acetonitrile)
Broken: N-C in N#CCn1cccc1 284, F-H in F (hydrogen fluoride) 570
Formed: N-F in Fn1cccc1 226, C-H in CC#N (acetonitrile) 403
ΔH = 854 - 629 = 225 kJ/mol

NC(=O)n1cccc1 + CCl (chloromethane) → C (methane) + NC(=O)n1ccc(Cl)c1
Broken: H-C in NC(=O)n1cccc1 499, C-Cl in CCl (chloromethane) 350
Formed: H-C in C (methane) 438, C-Cl in NC(=O)n1ccc(Cl)c1 421
ΔH = 849 - 859 = -10 kJ/mol

BrC1CCNCC1 + OO (hydrogen peroxide) → ON1CCC(Br)CC1 + O (water)
Broken: N-H in BrC1CCNCC1 399, O-O in OO (hydrogen peroxide) 210
Formed: N-O in ON1CCC(Br)CC1 265, H-O in O (water) 496
ΔH = 609 - 761 = -152 kJ/mol